**Geometry of CP(C)CC(=O)/C=C/C(F)F, C7H11F2OP (computed, gas phase, Å, at the energy minimum)**

Rotational constants (GHz): 1.727, 0.424, 0.399

22
CP(C)CC(=O)/C=C/C(F)F
H 1.616 -0.554 -4.075
H -2.707 0.967 2.462
H -2.242 -0.657 2.969
H 1.559 -0.748 1.613
C -2.061 0.122 2.228
H -2.317 -0.254 1.237
H -0.875 2.531 0.998
C 1.542 -0.950 -3.063
C -0.166 1.719 0.846
H 1.660 0.555 -0.794
O -1.631 0.883 -0.829
C 0.500 -0.920 1.804
C -0.489 1.006 -0.428
H 0.041 -1.354 0.916
P -0.309 0.635 2.363
H -0.561 -0.469 -2.635
F 1.319 -2.289 -3.161
H 0.846 2.124 0.832
C 0.658 0.399 -1.169
H 0.424 -1.638 2.620
F 2.747 -0.785 -2.464
C 0.448 -0.321 -2.269